Enthalpies of isomers, calculated (gas phase, 298.15 K):

C5H10O2Si (±0.18 kcal/mol):

isomer,ΔH relative to the lowest isomer listed (kcal/mol)
O=C[C@H]([SiH3])/C=C/CO,0.0
O=C[C@H]([SiH3])/C=C\CO,0.6

C10H11ClO (±0.5 kcal/mol):

isomer,ΔH relative to the lowest isomer listed (kcal/mol)
ClC[C@H]1C[C@@H]1Oc1ccccc1,21.0
ClC[C@H]1C[C@@H]1/C=C/c1ccco1,36.1
Clc1ccc([C@H]2CCCO2)cc1,0.0

C7H6N2O (±0.5 kcal/mol):

isomer,ΔH relative to the lowest isomer listed (kcal/mol)
COc1ccc(C#N)nc1,9.9
COc1ccc(C#N)cn1,0.0
C#Cc1c[nH]c(C(C)=O)n1,22.9
C#Cc1nc(C(C)=O)c[nH]1,25.3
COc1cccc(C#N)n1,1.4
N#Cc1cccc(CO)n1,0.6

C11H9NO (±0.2 kcal/mol):

isomer,ΔH relative to the lowest isomer listed (kcal/mol)
N#C[C@@H]1C=C[C@H](c2ccco2)C=C1,0.3
N#C[C@@H]1C=C[C@@H](c2ccco2)C=C1,0.0

C7H8F3NO (±0.2 kcal/mol):

isomer,ΔH relative to the lowest isomer listed (kcal/mol)
C=C(C)/C=C\C=N\OC(F)(F)F,4.4
C=C(C)/C=C/C=N/OC(F)(F)F,0.0
C=C(C)/C=C\C=N/OC(F)(F)F,5.0
C=C(C)/C=C/C=N\OC(F)(F)F,0.4

C6H8ClNO3 (±0.2 kcal/mol):

isomer,ΔH relative to the lowest isomer listed (kcal/mol)
CC(=O)N[C@H](O)/C=C\C(=O)Cl,1.5
CC(=O)N[C@H](O)/C=C/C(=O)Cl,0.0

C10H18 (±0.2 kcal/mol):

isomer,ΔH relative to the lowest isomer listed (kcal/mol)
CC(C)(C)C/C=C/C1CC1,0.0
CC(C)(C)C/C=C\C1CC1,0.6

C7H13NO (±0.19 kcal/mol):

isomer,ΔH relative to the lowest isomer listed (kcal/mol)
C=CC/C(CCC)=N\O,0.0
C=CC/C(CCC)=N/O,0.1